Calculated bonds broken and formed (gas phase, 298.15 K, bond dissociation enthalpies in kcal/mol, machine-learned potential, ±0.6 kcal/mol)

OCCc1nsc2ccccc12 + water (O) -> OCO + Cc1nsc2ccccc12; broken C-C in OCCc1nsc2ccccc12 77.6, O-H in water (O) 118.6; formed C-O in OCO 98.7, C-H in Cc1nsc2ccccc12 90.6; ΔH 196.2 - 189.3 = 6.9 kcal/mol